Computed bond dissociation enthalpy by substituent (isolated molecules, 298.15 K, machine-learned potential, ±3 kJ/mol)

substituent: molecule, product, bond dissociation enthalpy (kJ/mol)
H: CC(C)(C)CC(=O)c1ccccc1, CC(C)(C)CC(=O)c1[c]cccc1 + [H], 466
acetyl: CC(=O)c1cccc(C(=O)CC(C)(C)C)c1, CC(=O)c1cc[c]c(C(=O)CC(C)(C)C)c1 + [H], 467
hydroxymethyl: CC(C)(C)CC(=O)c1cccc(CO)c1, CC(C)(C)CC(=O)c1[c]ccc(CO)c1 + [H], 467
carbamoyl: CC(C)(C)CC(=O)c1cccc(C(N)=O)c1, CC(C)(C)CC(=O)c1[c]ccc(C(N)=O)c1 + [H], 467
aminomethyl: CC(C)(C)CC(=O)c1cccc(CN)c1, CC(C)(C)CC(=O)c1[c]ccc(CN)c1 + [H], 467
isopropyl: CC(C)c1cccc(C(=O)CC(C)(C)C)c1, CC(C)c1cc[c]c(C(=O)CC(C)(C)C)c1 + [H], 467
ethyl: CCc1cccc(C(=O)CC(C)(C)C)c1, CCc1cc[c]c(C(=O)CC(C)(C)C)c1 + [H], 467
methyl: Cc1cccc(C(=O)CC(C)(C)C)c1, Cc1cc[c]c(C(=O)CC(C)(C)C)c1 + [H], 467
formyl: CC(C)(C)CC(=O)c1cccc(C=O)c1, CC(C)(C)CC(=O)c1[c]ccc(C=O)c1 + [H], 467
tert-butyl: CC(C)(C)CC(=O)c1cccc(C(C)(C)C)c1, CC(C)(C)CC(=O)c1[c]ccc(C(C)(C)C)c1 + [H], 468
cyclopropyl: CC(C)(C)CC(=O)c1cccc(C2CC2)c1, CC(C)(C)CC(=O)c1[c]ccc(C2CC2)c1 + [H], 468
vinyl: C=Cc1cccc(C(=O)CC(C)(C)C)c1, C=Cc1cc[c]c(C(=O)CC(C)(C)C)c1 + [H], 468
acetamido: CC(=O)Nc1cccc(C(=O)CC(C)(C)C)c1, CC(=O)Nc1cc[c]c(C(=O)CC(C)(C)C)c1 + [H], 468
ethynyl: C#Cc1cccc(C(=O)CC(C)(C)C)c1, C#Cc1cc[c]c(C(=O)CC(C)(C)C)c1 + [H], 468
methoxycarbonyl: COC(=O)c1cccc(C(=O)CC(C)(C)C)c1, COC(=O)c1cc[c]c(C(=O)CC(C)(C)C)c1 + [H], 469
acetoxy: CC(=O)Oc1cccc(C(=O)CC(C)(C)C)c1, CC(=O)Oc1cc[c]c(C(=O)CC(C)(C)C)c1 + [H], 469
carboxy: CC(C)(C)CC(=O)c1cccc(C(=O)O)c1, CC(C)(C)CC(=O)c1[c]ccc(C(=O)O)c1 + [H], 469
trifluoromethyl: CC(C)(C)CC(=O)c1cccc(C(F)(F)F)c1, CC(C)(C)CC(=O)c1[c]ccc(C(F)(F)F)c1 + [H], 469
mercapto: CC(C)(C)CC(=O)c1cccc(S)c1, CC(C)(C)CC(=O)c1[c]ccc(S)c1 + [H], 469
bromo: CC(C)(C)CC(=O)c1cccc(Br)c1, CC(C)(C)CC(=O)c1[c]ccc(Br)c1 + [H], 469
chloro: CC(C)(C)CC(=O)c1cccc(Cl)c1, CC(C)(C)CC(=O)c1[c]ccc(Cl)c1 + [H], 469
cyano: CC(C)(C)CC(=O)c1cccc(C#N)c1, CC(C)(C)CC(=O)c1[c]ccc(C#N)c1 + [H], 469
methylthio: CSc1cccc(C(=O)CC(C)(C)C)c1, CSc1cc[c]c(C(=O)CC(C)(C)C)c1 + [H], 470
methylsulfonyl: CC(C)(C)CC(=O)c1cccc(S(C)(=O)=O)c1, CC(C)(C)CC(=O)c1[c]ccc(S(C)(=O)=O)c1 + [H], 470
methoxy: COc1cccc(C(=O)CC(C)(C)C)c1, COc1cc[c]c(C(=O)CC(C)(C)C)c1 + [H], 470
amino: CC(C)(C)CC(=O)c1cccc(N)c1, CC(C)(C)CC(=O)c1[c]ccc(N)c1 + [H], 470
dimethylamino: CN(C)c1cccc(C(=O)CC(C)(C)C)c1, CN(C)c1cc[c]c(C(=O)CC(C)(C)C)c1 + [H], 470
fluoro: CC(C)(C)CC(=O)c1cccc(F)c1, CC(C)(C)CC(=O)c1[c]ccc(F)c1 + [H], 470
hydroxy: CC(C)(C)CC(=O)c1cccc(O)c1, CC(C)(C)CC(=O)c1[c]ccc(O)c1 + [H], 471
nitro: CC(C)(C)CC(=O)c1cccc([N+](=O)[O-])c1, CC(C)(C)CC(=O)c1[c]ccc([N+](=O)[O-])c1 + [H], 472